Calculated bond dissociation enthalpy by substituent (isolated molecules, 298.15 K, ±0.5 kcal/mol):

substituent,molecule,product,bond dissociation enthalpy (kcal/mol)
ethynyl,C#CCOCOC(C)=O,C#C[CH2] + CC(=O)OC[O],70.7
formyl,CC(=O)OCOCC=O,CC(=O)OC[O] + [CH2]C=O,76.1
dimethylamino,CC(=O)OCOCN(C)C,CC(=O)OC[O] + [CH2]N(C)C,80.1
carbamoyl,CC(=O)OCOCC(N)=O,CC(=O)OC[O] + [CH2]C(N)=O,81.9
H,COCOC(C)=O,[CH3] + CC(=O)OC[O],82.2
chloro,CC(=O)OCOCCl,CC(=O)OC[O] + [CH2]Cl,84.2
bromo,CC(=O)OCOCBr,CC(=O)OC[O] + [CH2]Br,84.7
methyl,CCOCOC(C)=O,[CH2]C + CC(=O)OC[O],84.9
methylsulfonyl,CC(=O)OCOCS(C)(=O)=O,CC(=O)OC[O] + [CH2]S(C)(=O)=O,86.1
aminomethyl,CC(=O)OCOCCN,CC(=O)OC[O] + [CH2]CN,86.8
hydroxymethyl,CC(=O)OCOCCO,CC(=O)OC[O] + [CH2]CO,86.9
benzyl,CC(=O)OCOCCc1ccccc1,CC(=O)OC[O] + [CH2]Cc1ccccc1,87.5

substituent,molecule,product,bond dissociation enthalpy (kcal/mol)
mercapto,N#CCNCS,N#CC[NH] + [CH2]S,79.8
acetyl,CC(=O)CNCC#N,[CH2]C(C)=O + N#CC[NH],80.2
amino,N#CCNCN,N#CC[NH] + [CH2]N,81.7
acetamido,CC(=O)NCNCC#N,[CH2]NC(C)=O + N#CC[NH],83.6
H,CNCC#N,[CH3] + N#CC[NH],84.6
ethyl,CCCNCC#N,[CH2]CC + N#CC[NH],85.8
methoxy,COCNCC#N,[CH2]OC + N#CC[NH],86.3
chloro,N#CCNCCl,N#CC[NH] + [CH2]Cl,86.8
hydroxy,N#CCNCO,N#CC[NH] + [CH2]O,86.9
benzyl,N#CCNCCc1ccccc1,N#CC[NH] + [CH2]Cc1ccccc1,87.3
nitro,N#CCNC[N+](=O)[O-],N#CC[NH] + [CH2][N+](=O)[O-],87.5
bromo,N#CCNCBr,N#CC[NH] + [CH2]Br,88.3

substituent,molecule,product,bond dissociation enthalpy (kcal/mol)
trifluoromethyl,N#CCC(=O)C(=O)CC(F)(F)F,N#CC[C]=O + O=[C]CC(F)(F)F,74.0
vinyl,C=CCC(=O)C(=O)CC#N,C=CC[C]=O + N#CC[C]=O,74.6
chloromethyl,N#CCC(=O)C(=O)CCCl,N#CC[C]=O + O=[C]CCCl,74.7
H,CC(=O)C(=O)CC#N,C[C]=O + N#CC[C]=O,74.9
difluoromethyl,N#CCC(=O)C(=O)CC(F)F,N#CC[C]=O + O=[C]CC(F)F,74.9
benzyl,N#CCC(=O)C(=O)CCc1ccccc1,N#CC[C]=O + O=[C]CCc1ccccc1,75.8
4-methoxyphenyl,COc1ccc(CC(=O)C(=O)CC#N)cc1,COc1ccc(C[C]=O)cc1 + N#CC[C]=O,76.1